Molecules relaxed and distorted, computed positions (bohr). Atoms in the order of the SMILES, hydrogens last

# N[C@@H](C(=O)NCc1ccc([N+](=O)[O-])cc1)[N+](=O)[O-]

0.0319 hartree higher:
atom x y z
N1 4.382 -4.783 0.240
C2 2.175 -5.878 1.297
C3 0.247 -3.756 2.098
O4 -2.076 -4.159 2.163
N5 1.308 -1.604 2.827
C6 -0.178 0.540 3.552
C7 -0.829 2.202 1.417
C8 0.446 4.575 1.097
C9 -0.138 6.157 -0.879
C10 -2.044 5.373 -2.606
N11 -2.547 6.981 -4.751
O12 -1.276 8.988 -5.042
O13 -4.241 6.306 -6.234
C14 -3.192 3.077 -2.313
C15 -2.565 1.648 -0.355
N16 0.644 -7.529 -0.602
O17 0.642 -6.721 -2.807
O18 -0.186 -9.426 0.200
H19 4.079 -4.065 -1.449
H20 5.720 -6.205 0.081
H21 2.584 -7.012 2.827
H22 3.245 -1.477 2.370
H23 0.932 1.572 5.039
H24 -1.858 -0.218 4.479
H25 1.854 5.209 2.565
H26 0.834 7.965 -1.143
H27 -4.594 2.602 -3.753
H28 -3.586 -0.234 -0.112

Relaxed:
atom x y z
N1 4.401 -4.780 0.221
C2 2.149 -5.824 1.251
C3 0.247 -3.790 2.080
O4 -2.008 -4.211 2.139
N5 1.356 -1.613 2.793
C6 -0.139 0.546 3.596
C7 -0.797 2.270 1.428
C8 0.440 4.574 1.125
C9 -0.116 6.141 -0.907
C10 -1.931 5.353 -2.619
N11 -2.532 6.994 -4.775
O12 -1.332 8.957 -4.990
O13 -4.191 6.299 -6.220
C14 -3.204 3.074 -2.369
C15 -2.625 1.533 -0.330
N16 0.724 -7.495 -0.611
O17 0.626 -6.737 -2.787
O18 -0.203 -9.432 0.201
H19 4.045 -4.029 -1.505
H20 5.765 -6.101 0.028
H21 2.554 -7.050 2.847
H22 3.218 -1.436 2.443
H23 0.925 1.571 5.028
H24 -1.850 -0.202 4.459
H25 1.845 5.159 2.489
H26 0.820 7.930 -1.179
H27 -4.612 2.547 -3.744
H28 -3.580 -0.257 -0.092

# CC(=O)Cc1ccc(B(O)O)cc1

0.0183 hartree higher:
atom x y z
C1 1.755 2.161 -6.054
C2 3.669 2.056 -3.983
O3 5.000 3.808 -3.456
C4 3.930 -0.441 -2.521
C5 1.899 -0.592 -0.657
C6 0.021 -2.438 -0.759
C7 -1.990 -2.584 0.974
C8 -2.116 -0.801 2.939
B9 -4.482 -1.043 4.932
O10 -4.717 0.626 6.889
O11 -6.174 -2.867 4.499
C12 -0.252 0.913 3.152
C13 1.693 1.081 1.433
H14 2.313 0.980 -7.610
H15 1.437 4.046 -6.560
H16 -0.056 1.438 -5.246
H17 5.747 -0.479 -1.605
H18 3.794 -2.024 -3.850
H19 -0.106 -3.821 -2.393
H20 -3.475 -4.085 0.779
H21 -3.464 1.889 6.991
H22 -7.382 -2.795 5.802
H23 -0.357 2.352 4.645
H24 3.137 2.533 1.617

Relaxed:
atom x y z
C1 1.707 2.158 -5.976
C2 3.692 2.054 -3.941
O3 5.002 3.851 -3.407
C4 3.929 -0.430 -2.518
C5 1.826 -0.629 -0.602
C6 -0.060 -2.454 -0.813
C7 -2.013 -2.568 0.939
C8 -2.151 -0.855 2.949
B9 -4.393 -1.020 4.869
O10 -4.722 0.598 6.854
O11 -6.138 -2.882 4.548
C12 -0.243 0.966 3.137
C13 1.716 1.087 1.400
H14 2.305 0.981 -7.560
H15 1.452 4.092 -6.614
H16 -0.070 1.390 -5.274
H17 5.764 -0.450 -1.588
H18 3.817 -2.010 -3.836
H19 0.009 -3.797 -2.355
H20 -3.459 -3.999 0.754
H21 -3.447 1.872 6.984
H22 -7.429 -2.809 5.818
H23 -0.258 2.334 4.662
H24 3.165 2.522 1.574